A molecule relaxed and distorted: calculated positions (Å); atoms in the order of the SMILES, hydrogens last

## CC(=O)CC[C@@H](CO)c1ccncc1

6.05 eV higher:
29
positions
C -1.45 2.44 -3.08
C -0.67 1.44 -2.43
O -0.51 0.28 -2.99
C 0.01 1.93 -1.16
C 0.71 0.62 -0.39
C -0.31 0.03 0.53
C -1.39 -0.68 -0.19
O -1.05 -1.74 -1.18
C 0.57 -0.86 1.43
C 0.38 -0.78 3.01
C 1.18 -1.68 3.71
N 1.92 -2.58 3.25
C 2.00 -2.82 1.94
C 1.17 -1.98 0.98
H -1.75 2.28 -4.23
H -2.34 2.78 -2.52
H -0.78 3.51 -3.09
H 0.81 2.72 -1.43
H -0.69 2.52 -0.63
H 1.21 0.07 -1.04
H 1.60 1.06 0.10
H -0.78 0.78 1.20
H -1.97 -1.37 0.83
H -2.03 -0.14 -0.63
H -0.67 -1.23 -1.76
H -0.09 0.24 3.27
H 1.16 -1.41 4.79
H 2.52 -3.72 1.59
H 1.30 -2.22 0.08

Relaxed:
29
positions
C -1.48 2.53 -3.12
C -0.65 1.47 -2.46
O -0.53 0.36 -2.95
C 0.04 1.87 -1.17
C 0.70 0.74 -0.38
C -0.25 0.02 0.58
C -1.39 -0.72 -0.14
O -0.94 -1.69 -1.06
C 0.51 -0.89 1.51
C 0.48 -0.70 2.88
C 1.19 -1.55 3.72
N 1.92 -2.58 3.28
C 1.94 -2.77 1.95
C 1.27 -1.97 1.04
H -1.78 2.21 -4.11
H -2.37 2.71 -2.52
H -0.93 3.47 -3.17
H 0.79 2.60 -1.47
H -0.67 2.43 -0.56
H 1.14 0.02 -1.07
H 1.51 1.16 0.20
H -0.74 0.78 1.21
H -1.99 -1.25 0.60
H -2.05 0.01 -0.62
H -0.67 -1.21 -1.85
H -0.09 0.12 3.31
H 1.18 -1.40 4.79
H 2.53 -3.60 1.60
H 1.32 -2.19 -0.02